**Bond dissociation enthalpies of C#Cc1nc(C(F)(F)F)cs1 (computed, gas phase, 298.15 K, ±2 kJ/mol)**

bond: radicals formed, bond dissociation enthalpy (kJ/mol)
C-C: C#Cc1n[c]cs1 + F[C](F)F, 462.4
C-H: C#Cc1nc(C(F)(F)F)[c]s1 + [H], 501.3
C-F: C#Cc1nc([C](F)F)cs1 + [F], 504.2
C-H: [C]#Cc1nc(C(F)(F)F)cs1 + [H], 554.3
C-C: [C]#C + FC(F)(F)c1cs[c]n1, 574.5